## Torsional profiles (calculated, gas phase, the rest relaxed at each angle, atoms numbered as in the SMILES, hydrogens last, ±0.4 kJ/mol)

### CC(=O)/C=C/c1ccncc1

C1-C2-C4-C5 angle (degrees): energy (kJ/mol)
0: 0.0
60: 16.0
120: 15.8
180: 1.0
240: 15.8
300: 16.0

### C[P@@H]c1ccc(F)cc1

C1-P2-C3-C4 angle (degrees): energy (kJ/mol)
0: 3.3
60: 0.1
120: 2.7
180: 3.3
240: 0.1
300: 3.0